Conformers of CC(=O)CC(=O)C[C@H](O)c1ccc(C)cc1, computed (gas phase, atoms numbered as in the SMILES, hydrogens last, ±0.4 kJ/mol)

conformer: shape, relative energy (kJ/mol)
1: C1-C2-C4-C5 77°; C2-C4-C5-O6 -108°; C4-C5-C7-C8 -140°; C5-C7-C8-O9 -178°; C7-C8-O9-H25 -174°, 0.00
2: C1-C2-C4-C5 169°; C2-C4-C5-O6 -101°; C4-C5-C7-C8 -165°; C5-C7-C8-O9 -63°; C7-C8-O9-H25 60°; hydrogen bond O9-H···O6 2.06 Å, 0.50
3: C1-C2-C4-C5 170°; C2-C4-C5-O6 -102°; C4-C5-C7-C8 -166°; C5-C7-C8-O9 -62°; C7-C8-O9-H25 61°; hydrogen bond O9-H···O6 2.06 Å, 0.58
4: C1-C2-C4-C5 175°; C2-C4-C5-O6 -119°; C4-C5-C7-C8 108°; C5-C7-C8-O9 65°; C7-C8-O9-H25 -32°; hydrogen bond O9-H···O6 2.02 Å, 2.92